Distorted molecules, calculated forces (kJ/mol/Å, ±0.9) and positions (Å). Atoms in the order of the SMILES, hydrogens last

# C=C(C)CC(=O)OO[N+](=O)[O-]

Energy above the relaxed shape: 110.4 kJ/mol

| atom | Fx (kJ/mol/Å) | Fy (kJ/mol/Å) | Fz (kJ/mol/Å) | x (Å) | y (Å) | z (Å) |
| --- | --- | --- | --- | --- | --- | --- |
| C1 | 4.4 | -0.3 | 2.9 | -2.244 | -0.280 | -0.654 |
| C2 | -1.0 | 1.7 | -3.2 | -1.341 | -0.068 | 0.304 |
| C3 | 0.3 | -2.1 | 1.9 | -1.181 | 1.249 | 1.000 |
| C4 | -0.7 | -3.1 | -1.9 | -0.417 | -1.180 | 0.746 |
| C5 | -0.8 | 8.9 | 24.4 | 1.017 | -0.811 | 0.484 |
| O6 | -6.1 | -4.5 | -10.1 | 1.785 | -0.262 | 1.208 |
| O7 | 0.9 | 11.6 | -14.7 | 1.322 | -1.170 | -0.827 |
| O8 | 56.7 | 53.9 | -22.1 | 2.649 | -0.832 | -1.136 |
| N9 | 428.1 | 132.1 | -117.4 | 2.706 | 0.621 | -1.463 |
| O10 | 152.4 | -34.1 | -21.9 | 1.689 | 1.230 | -1.392 |
| O11 | -632.7 | -166.0 | 163.4 | 4.043 | 0.977 | -1.811 |
| H12 | -0.8 | -0.7 | -0.5 | -2.330 | -1.239 | -1.145 |
| H13 | -1.2 | 0.7 | -0.3 | -2.915 | 0.506 | -0.968 |
| H14 | -0.2 | 0.5 | 0.7 | -0.181 | 1.656 | 0.844 |
| H15 | -0.8 | 1.2 | -0.6 | -1.908 | 1.969 | 0.635 |
| H16 | 0.4 | 0.4 | -0.9 | -1.311 | 1.134 | 2.077 |
| H17 | 0.2 | 0.0 | 0.2 | -0.660 | -2.102 | 0.222 |
| H18 | 0.8 | -0.1 | 0.2 | -0.499 | -1.338 | 1.821 |

# CC#C[C@@H]1C(=O)OC[C@H]1CC

Energy above the relaxed shape: 34.6 kJ/mol

| atom | Fx (kJ/mol/Å) | Fy (kJ/mol/Å) | Fz (kJ/mol/Å) | x (Å) | y (Å) | z (Å) |
| --- | --- | --- | --- | --- | --- | --- |
| C1 | 67.5 | 68.5 | 345.3 | 2.960 | -1.302 | -2.590 |
| C2 | -75.6 | 94.2 | 26.1 | 1.983 | -0.511 | -1.802 |
| C3 | 112.8 | -134.8 | -99.5 | 1.194 | 0.209 | -1.203 |
| C4 | 30.7 | -7.5 | -14.2 | 0.241 | 0.981 | -0.433 |
| C5 | -218.3 | -18.0 | 158.9 | 0.899 | 2.174 | 0.242 |
| O6 | 158.8 | 84.1 | -79.8 | 1.774 | 2.871 | -0.090 |
| O7 | 24.7 | -71.5 | -57.8 | 0.186 | 2.442 | 1.413 |
| C8 | 96.4 | -38.8 | -3.2 | -0.831 | 1.434 | 1.599 |
| C9 | -101.9 | 130.7 | -75.8 | -0.434 | 0.236 | 0.720 |
| C10 | -69.5 | -51.1 | 46.1 | -1.586 | -0.631 | 0.283 |
| C11 | 137.7 | 177.1 | 42.4 | -2.310 | -1.360 | 1.455 |
| H12 | -71.6 | 0.0 | -52.9 | 3.968 | -1.150 | -2.125 |
| H13 | -24.6 | -101.4 | -29.2 | 2.744 | -2.328 | -2.436 |
| H14 | -4.6 | 46.5 | -210.5 | 2.989 | -1.021 | -3.579 |
| H15 | -0.9 | 3.2 | 1.9 | -0.527 | 1.395 | -1.096 |
| H16 | -76.9 | 24.2 | -11.5 | -1.759 | 1.843 | 1.263 |
| H17 | -8.8 | 6.6 | 18.8 | -0.867 | 1.188 | 2.650 |
| H18 | 105.6 | -75.4 | 92.3 | 0.298 | -0.362 | 1.173 |
| H19 | 19.6 | -27.2 | -10.9 | -1.220 | -1.370 | -0.419 |
| H20 | -14.6 | 28.7 | 2.8 | -2.306 | -0.051 | -0.287 |
| H21 | 6.2 | -19.5 | 8.1 | -1.583 | -1.966 | 1.985 |
| H22 | 2.1 | -65.9 | -70.6 | -2.688 | -0.616 | 2.204 |
| H23 | -94.9 | -52.6 | -26.8 | -3.077 | -1.988 | 1.095 |